Computed enthalpies of isomers (isolated molecules, 298.15 K)

C12H20OS (±1 kJ/mol):

{"isomer": "C1CC[C@H]2S[C@H]3CCC[C@H]3[C@@H]2COC1", "delta_h_relative_to_the_lowest_isomer_listed_kj_per_mol": 0.0}
{"isomer": "C1CC[C@H]2S[C@@H]3CCC[C@@H]3[C@H]2COC1", "delta_h_relative_to_the_lowest_isomer_listed_kj_per_mol": 4.9}
{"isomer": "C1CC[C@H]2S[C@H]3CCC[C@@H]3[C@@H]2COC1", "delta_h_relative_to_the_lowest_isomer_listed_kj_per_mol": 32.1}
{"isomer": "C1CC[C@H]2S[C@@H]3CCC[C@H]3[C@H]2COC1", "delta_h_relative_to_the_lowest_isomer_listed_kj_per_mol": 37.9}

C12H15F5N2O2 (±1.3 kJ/mol):

{"isomer": "O=C(N[C@H]1CO1)[C@]12C[C@@H](C(F)(F)C(F)(F)F)C[C@H]1CCN2", "delta_h_relative_to_the_lowest_isomer_listed_kj_per_mol": 0.0}
{"isomer": "O=C(N[C@H]1CO1)[C@]12C[C@H](C(F)(F)C(F)(F)F)C[C@H]1CCN2", "delta_h_relative_to_the_lowest_isomer_listed_kj_per_mol": 4.2}
{"isomer": "O=C(N[C@H]1CO1)[C@]12C[C@@H](C(F)(F)C(F)(F)F)C[C@@H]1CCN2", "delta_h_relative_to_the_lowest_isomer_listed_kj_per_mol": 54.9}
{"isomer": "O=C(N[C@H]1CO1)[C@]12C[C@H](C(F)(F)C(F)(F)F)C[C@@H]1CCN2", "delta_h_relative_to_the_lowest_isomer_listed_kj_per_mol": 68.8}

C11H11NO (±2 kJ/mol):

{"isomer": "NCc1ccc2cccc(O)c2c1", "delta_h_relative_to_the_lowest_isomer_listed_kj_per_mol": 0.0}
{"isomer": "COc1cccc2ccc(N)cc12", "delta_h_relative_to_the_lowest_isomer_listed_kj_per_mol": 21.9}
{"isomer": "Cc1ccc(-c2ccc(N)cc2)o1", "delta_h_relative_to_the_lowest_isomer_listed_kj_per_mol": 37.5}
{"isomer": "Oc1ccc(Cc2ccccc2)[nH]1", "delta_h_relative_to_the_lowest_isomer_listed_kj_per_mol": 48.2}
{"isomer": "CCc1ccc(-c2ccncc2)o1", "delta_h_relative_to_the_lowest_isomer_listed_kj_per_mol": 67.7}

C6H12FN (±0.8 kJ/mol):

{"isomer": "CC(C)[C@H]1N[C@@H]1CF", "delta_h_relative_to_the_lowest_isomer_listed_kj_per_mol": 0.0}
{"isomer": "CC(C)[C@H]1N[C@H]1CF", "delta_h_relative_to_the_lowest_isomer_listed_kj_per_mol": 1.3}